Bonds broken and formed (calculated, isolated molecules, 298.15 K, bond dissociation enthalpies in kcal/mol, machine-learned potential, ±0.5 kcal/mol):

C=CCCCON=O + hydrogen peroxide, OO -> water, O + O=NOCCCC=CO: ΔH -66.3 kcal/mol
  broken: H-C in C=CCCCON=O 111.5, O-O in hydrogen peroxide, OO 50.1
  formed: H-O in water, O 118.6, C-O in O=NOCCCC=CO 109.3

COc1cccc(C=CB(O)O)c1 + ammonia, N -> NC=CB(O)O + anisole, COc1ccccc1: ΔH 4.0 kcal/mol
  broken: C-C in COc1cccc(C=CB(O)O)c1 114.7, N-H in ammonia, N 107.2
  formed: C-N in NC=CB(O)O 105.5, C-H in anisole, COc1ccccc1 112.4